Conformers (calculated, gas phase, atoms numbered as in the SMILES, hydrogens last, machine-learned potential, ±0.4 kJ/mol)

**CO[C@H](c1ccccc1)C(F)(F)F**

conformer: shape | ΔE (kJ/mol)
1: C1-O2-C3-C4 -72°; O2-C3-C4-C5 -39°; O2-C3-C10-F11 -61° | 0.00
2: C1-O2-C3-C4 -143°; O2-C3-C4-C5 152°; O2-C3-C10-F11 -58° | 5.12
3: C1-O2-C3-C4 60°; O2-C3-C4-C5 -132°; O2-C3-C10-F11 73° | 13.92

**Sc1cncnn1**

1: H8-S1-C2-C3 -179° | 0.00
2: H8-S1-C2-C3 1° | 5.10

**CC1=C[C@H](CCO)C1**

1: C3-C4-C5-C6 -46°; C4-C5-C6-O7 71°; C5-C6-O7-H18 -66° | 0.00
2: C3-C4-C5-C6 -173°; C4-C5-C6-O7 -66°; C5-C6-O7-H18 177° | 0.44
3: C3-C4-C5-C6 -172°; C4-C5-C6-O7 -63°; C5-C6-O7-H18 -62° | 0.84
4: C3-C4-C5-C6 68°; C4-C5-C6-O7 64°; C5-C6-O7-H18 -64° | 1.05
5: C3-C4-C5-C6 70°; C4-C5-C6-O7 179°; C5-C6-O7-H18 180° | 1.64

**C[Si](C)(C)COC(=O)c1ccn[nH]1**

1: C1-Si2-C5-O6 56°; Si2-C5-O6-C7 -96°; C5-O6-C7-O8 -2°; O6-C7-C9-C10 -1° | 0.00
2: C1-Si2-C5-O6 -60°; Si2-C5-O6-C7 94°; C5-O6-C7-O8 2°; O6-C7-C9-C10 -1° | 0.10
3: C1-Si2-C5-O6 60°; Si2-C5-O6-C7 -180°; C5-O6-C7-O8 0°; O6-C7-C9-C10 0° | 0.15
4: C1-Si2-C5-O6 -60°; Si2-C5-O6-C7 -94°; C5-O6-C7-O8 -2°; O6-C7-C9-C10 -178° | 3.75
5: C1-Si2-C5-O6 60°; Si2-C5-O6-C7 180°; C5-O6-C7-O8 0°; O6-C7-C9-C10 -180° | 4.37

**COC(=O)N1CCCC1=O**

1: C1-O2-C3-O4 -1°; O2-C3-N5-C6 179° | 0.00
2: C1-O2-C3-O4 0°; O2-C3-N5-C6 -1° | 7.24
3: C1-O2-C3-O4 155°; O2-C3-N5-C6 163° | 29.28

**N#CCNS(=O)(=O)c1cccc(O)c1**

1: C2-C3-N4-S5 83°; C3-N4-S5-O6 48°; N4-S5-C8-C9 -78°; C11-C12-O13-H21 179° | 0.00
2: C2-C3-N4-S5 86°; C3-N4-S5-O6 51°; N4-S5-C8-C9 -78°; C11-C12-O13-H21 3° | 0.48
3: C2-C3-N4-S5 -78°; C3-N4-S5-O6 -142°; N4-S5-C8-C9 92°; C11-C12-O13-H21 -171° | 4.20
4: C2-C3-N4-S5 172°; C3-N4-S5-O6 -49°; N4-S5-C8-C9 -91°; C11-C12-O13-H21 -178° | 5.38
5: C2-C3-N4-S5 -172°; C3-N4-S5-O6 -30°; N4-S5-C8-C9 -107°; C11-C12-O13-H21 -180° | 7.32